# Electron affinities of radicals (computed, isolated molecules, 298.15 K, machine-learned potential, ±1.9 kJ/mol)

| radical | anion | electron affinity (kJ/mol) |
| --- | --- | --- |
| [C]#CCC(=O)C=CC | [C-]#CCC(=O)C=CC | 313 |
| C#C[CH]C(=O)C=CC | C#C[CH-]C(=O)C=CC | 216 |